Computed electron affinities of radicals (gas phase, 298.15 K, ±2 kJ/mol):

radical	anion	electron affinity (kJ/mol)
Nc1ccc(CC=N[O])cc1	Nc1ccc(CC=N[O-])cc1	160.3
[NH]c1ccc(CC=NO)cc1	[NH-]c1ccc(CC=NO)cc1	169.0
Nc1ccc(C(CC2CO2)=N[O])cc1	Nc1ccc(C(CC2CO2)=N[O-])cc1	191.7
O=C(O)[CH]CC=NO	O=C(O)[CH-]CC=NO	192.4
[NH]c1ccc(C(CC2CO2)=NO)cc1	[NH-]c1ccc(C(CC2CO2)=NO)cc1	199.6
[O]N=CC[N+](=O)[O-]	O=[N+]([O-])CC=N[O-]	219.5
[O]N=C(CC=O)c1cccs1	O=CCC(=N[O-])c1cccs1	236.6
O=C[CH]C(=NO)c1cccs1	O=C[CH-]C(=NO)c1cccs1	240.8
O=C(O)[CH]C(COc1ccccc1)=NO	O=C(O)[CH-]C(COc1ccccc1)=NO	242.7
O=C(O)[CH]C(S)=NO	O=C(O)[CH-]C(S)=NO	244.6
[O]N=C(CC1CC1)c1ccc([N+](=O)[O-])cc1	O=[N+]([O-])c1ccc(C(CC2CC2)=N[O-])cc1	249.4
[O]N=C(C=O)CC1CO1	O=CC(CC1CO1)=N[O-]	260.6
[O]N=C(CO)C(F)(F)F	[O-]N=C(CO)C(F)(F)F	264.0
O=C(O)[CH]C(=NO)OC(F)(F)F	O=C(O)[CH-]C(=NO)OC(F)(F)F	267.9
[O]C(=O)CCC=NO	O=C([O-])CCC=NO	347.8
O=C(O)CC([S])=NO	O=C(O)CC([S-])=NO	352.8
[O]C(=O)CC(COc1ccccc1)=NO	O=C([O-])CC(COc1ccccc1)=NO	366.1
[O]C(=O)CC(=NO)OC(F)(F)F	O=C([O-])CC(=NO)OC(F)(F)F	381.2
[O]C(=O)C(CF)=NO	O=C([O-])C(CF)=NO	446.6